Calculated isomers (gas phase, 298.15 K):

**C16H12N2OS (±0.9 kcal/mol)**

isomer,relative enthalpy (kcal/mol)
O=C(c1ccccc1)c1ccccc1Cc1cnsn1,0.0
O=C(c1cccnc1)[C@H](S)c1cccc2ccncc12,5.2

**C4H9FO2S (±0.18 kcal/mol)**

isomer,relative enthalpy (kcal/mol)
O[C@H](CF)[C@H](O)CS,0.0
O[C@@H](CF)[C@H](O)CS,0.2

**C8H9F3O3 (±0.2 kcal/mol)**

isomer,relative enthalpy (kcal/mol)
CC(=O)OC/C=C/C(=O)CC(F)(F)F,0.0
CC(=O)OC/C=C\C(=O)CC(F)(F)F,0.9

**C7H13F2NO2Si (±0.2 kcal/mol)**

isomer,relative enthalpy (kcal/mol)
C[Si](C)(C)CC(=O)O/N=C/C(F)F,0.0
C[Si](C)(C)CC(=O)O/N=C\C(F)F,2.3

**C2H6BrNS (±0.2 kcal/mol)**

isomer,relative enthalpy (kcal/mol)
N[C@H](Br)CS,0.0
SCNCBr,9.1
NCSCBr,9.7

**C10H18O (±0.2 kcal/mol)**

isomer,relative enthalpy (kcal/mol)
C[C@H]1CC[C@H](C(C)(C)C)C1=O,0.0
C[C@H]1CC[C@@H](C(C)(C)C)C1=O,0.9